Conformers, calculated (isolated molecules, atoms numbered as in the SMILES, hydrogens last, ±0.1 kcal/mol)

**COC(=O)[C@H]1C(=O)OC[C@H]1Cl**

conformer: shape | relative energy (kcal/mol)
- 1: C1-O2-C3-O4 -1°; O2-C3-C5-C6 137° | 0.00
- 2: C1-O2-C3-O4 1°; O2-C3-C5-C6 -47° | 0.35
- 3: C1-O2-C3-O4 1°; O2-C3-C5-C6 -22° | 1.86
- 4: C1-O2-C3-O4 -2°; O2-C3-C5-C6 168° | 2.36

**NC(=O)c1cnc2nc[nH]c2c1**

- 1: H13-N1-C2-O3 8°; N1-C2-C4-C5 -16° | 0.00
- 2: H13-N1-C2-O3 -156°; N1-C2-C4-C5 -158° | 1.85

**CP(C)[C@H](N)C(=O)NCCc1ccccc1**

- 1: C1-P2-C4-N5 -171°; P2-C4-N5-H24 42°; P2-C4-C6-O7 -78°; C4-C6-N8-C9 171°; C6-N8-C9-C10 -66°; hydrogen bond N8-H···N5 2.14 Å | 0.00
- 2: C1-P2-C4-N5 -167°; P2-C4-N5-H24 38°; P2-C4-C6-O7 -73°; C4-C6-N8-C9 -175°; C6-N8-C9-C10 126° | 0.82
- 3: C1-P2-C4-N5 -168°; P2-C4-N5-H24 156°; P2-C4-C6-O7 -76°; C4-C6-N8-C9 -178°; C6-N8-C9-C10 -81° | 1.09
- 4: C1-P2-C4-N5 68°; P2-C4-N5-H24 41°; P2-C4-C6-O7 -84°; C4-C6-N8-C9 175°; C6-N8-C9-C10 65° | 1.26
- 5: C1-P2-C4-N5 52°; P2-C4-N5-H24 -124°; P2-C4-C6-O7 125°; C4-C6-N8-C9 177°; C6-N8-C9-C10 -96°; hydrogen bond N5-H···O7 2.08 Å | 2.02

**C[C@H](c1ncncn1)[C@H]1CCSCO1**

- 1: C1-C2-C3-N4 -70°; C1-C2-C9-C10 -178°; C2 on C9 equatorial | 0.00
- 2: C1-C2-C3-N4 174°; C1-C2-C9-C10 -59°; C2 on C9 equatorial | 0.62
- 3: C1-C2-C3-N4 -53°; C1-C2-C9-C10 53°; C2 on C9 equatorial | 1.74
- 4: C1-C2-C3-N4 -58°; C1-C2-C9-C10 180°; C2 on C9 axial | 2.43
- 5: C1-C2-C3-N4 -64°; C1-C2-C9-C10 178° | 4.66